Computed reaction enthalpies from bond strengths (isolated molecules, 298.15 K, bond dissociation enthalpies in kJ/mol, ±2 kJ/mol):

CS(=O)(=O)CC=Cc1ccccc1 + Cl (hydrogen chloride) -> CS(=O)(=O)CC=Cc1ccccc1Cl + [H][H] (hydrogen)
Broken: C-H in CS(=O)(=O)CC=Cc1ccccc1 470, Cl-H in Cl (hydrogen chloride) 431
Formed: C-Cl in CS(=O)(=O)CC=Cc1ccccc1Cl 402, H-H in [H][H] (hydrogen) 435
ΔH = 901 - 837 = 64 kJ/mol

CS(=O)(=O)OC=CCS + F (hydrogen fluoride) -> FCS + C=COS(C)(=O)=O
Broken: C-C in CS(=O)(=O)OC=CCS 413, F-H in F (hydrogen fluoride) 570
Formed: C-F in FCS 442, C-H in C=COS(C)(=O)=O 477
ΔH = 983 - 919 = 64 kJ/mol